# Computed reaction energies (gas phase, 298.15 K, machine-learned potential, ±0.04 eV)

| reaction | reaction enthalpy (eV) | Gibbs energy of reaction (eV) |
| --- | --- | --- |
| CS(=O)(=O)c1cccc2cc(C(=O)O)[nH]c12 + methane (C) ⇌ Cc1cc2cccc(S(C)(=O)=O)c2[nH]1 + formic acid (O=CO) | 0.363 | 0.262 |
| CS(=O)(=O)c1cccc2cc(C(=O)O)[nH]c12 + chlorine (ClCl) ⇌ CS(=O)(=O)c1ccc(Cl)c2cc(C(=O)O)[nH]c12 + hydrogen chloride (Cl) | -1.274 | -1.254 |
| CS(=O)(=O)c1cccc2cc(C(=O)O)[nH]c12 + methylamine (CN) ⇌ CNC(=O)c1cc2cccc(S(C)(=O)=O)c2[nH]1 + water (O) | -0.310 | -0.297 |
| CS(=O)(=O)c1cccc2cc(C(=O)O)[nH]c12 + nitric acid (O[N+](=O)[O-]) ⇌ CS(=O)(=O)c1cc([N+](=O)[O-])cc2cc(C(=O)O)[nH]c12 + water (O) | -1.268 | -1.206 |
| CS(=O)(=O)c1cccc2cc(C(=O)O)[nH]c12 ⇌ CS(=O)(=O)c1cccc2cc[nH]c12 + carbon dioxide (O=C=O) | -0.150 | -0.613 |
| CS(=O)(=O)c1cccc2cc(C(=O)O)[nH]c12 + nitric acid (O[N+](=O)[O-]) ⇌ CS(=O)(=O)c1cccc2c([N+](=O)[O-])c(C(=O)O)[nH]c12 + water (O) | -1.152 | -1.055 |
| CS(=O)(=O)c1cccc2cc(C(=O)O)[nH]c12 + chlorine (ClCl) ⇌ O=C(O)c1cc2cccc(S(=O)(=O)CCl)c2[nH]1 + hydrogen chloride (Cl) | -0.992 | -0.957 |
| CS(=O)(=O)c1cccc2cc(C(=O)O)[nH]c12 + chlorine (ClCl) ⇌ CS(=O)(=O)c1cccc2c(Cl)c(C(=O)O)[nH]c12 + hydrogen chloride (Cl) | -1.093 | -1.071 |
| CS(=O)(=O)c1cccc2cc(C3CC3)[nH]c12 + hydrogen ([H][H]) ⇌ CC(C)c1cc2cccc(S(C)(=O)=O)c2[nH]1 | -1.622 | -1.271 |
| CS(=O)(=O)c1cccc2cc(C3CC3)[nH]c12 + chlorine (ClCl) ⇌ CS(=O)(=O)c1cc(Cl)cc2cc(C3CC3)[nH]c12 + hydrogen chloride (Cl) | -1.234 | -1.209 |
| CS(=O)(=O)c1cccc2cc(C3CC3)[nH]c12 + nitric acid (O[N+](=O)[O-]) ⇌ CS(=O)(=O)c1cccc2c([N+](=O)[O-])c(C3CC3)[nH]c12 + water (O) | -1.339 | -1.266 |
| CS(=O)(=O)c1cccc2cc(C3CC3)[nH]c12 + chlorine (ClCl) ⇌ CS(=O)(=O)c1cccc2cc(C3(Cl)CC3)[nH]c12 + hydrogen chloride (Cl) | -1.227 | -1.188 |
| CS(=O)(=O)c1cccc2cc(C3CC3)[nH]c12 + chlorine (ClCl) ⇌ CS(=O)(=O)c1cccc2cc(C3CC3Cl)[nH]c12 + hydrogen chloride (Cl) | -1.203 | -1.173 |
| CS(=O)(=O)c1cccc2cc(C3CC3)[nH]c12 + nitric acid (O[N+](=O)[O-]) ⇌ CS(=O)(=O)c1cc([N+](=O)[O-])cc2cc(C3CC3)[nH]c12 + water (O) | -1.329 | -1.260 |
| CS(=O)(=O)c1cccc2cc(C3CC3)[nH]c12 + hydrogen ([H][H]) ⇌ CCCc1cc2cccc(S(C)(=O)=O)c2[nH]1 | -1.575 | -1.231 |
| CS(=O)(=O)c1cccc2cc(C3CC3)[nH]c12 + chlorine (ClCl) ⇌ CS(=O)(=O)c1c(Cl)ccc2cc(C3CC3)[nH]c12 + hydrogen chloride (Cl) | -1.111 | -1.074 |
| CS(=O)(=O)c1cccc2cc(C=O)[nH]c12 + methanol (CO) ⇌ COC(O)c1cc2cccc(S(C)(=O)=O)c2[nH]1 | -0.364 | 0.186 |
| CS(=O)(=O)c1cccc2cc(C=O)[nH]c12 + hydrogen cyanide (C#N) ⇌ CS(=O)(=O)c1cccc2cc(C(O)C#N)[nH]c12 | -0.333 | 0.141 |
| CS(=O)(=O)c1cccc2cc(C=O)[nH]c12 + methylamine (CN) ⇌ CN=Cc1cc2cccc(S(C)(=O)=O)c2[nH]1 + water (O) | -0.290 | -0.234 |
| CS(=O)(=O)c1cccc2cc(C=O)[nH]c12 + water (O) ⇌ CS(=O)(=O)c1cccc2cc(C(O)O)[nH]c12 | -0.138 | 0.351 |
| CS(=O)(=O)c1cccc2cc(C=O)[nH]c12 + hydroxylamine (NO) ⇌ CS(=O)(=O)c1cccc2cc(C=NO)[nH]c12 + water (O) | -0.577 | -0.505 |
| CS(=O)(=O)c1cccc2cc(C=O)[nH]c12 + hydrogen ([H][H]) ⇌ CS(=O)(=O)c1cccc2cc(CO)[nH]c12 | -0.618 | -0.257 |
| CS(=O)(=O)c1cccc2cc(C=O)[nH]c12 + chlorine (ClCl) ⇌ O=Cc1cc2cccc(S(=O)(=O)CCl)c2[nH]1 + hydrogen chloride (Cl) | -1.011 | -0.975 |
| CS(=O)(=O)c1cccc2cc(C=O)[nH]c12 + methane (C) ⇌ formaldehyde (C=O) + Cc1cc2cccc(S(C)(=O)=O)c2[nH]1 | 0.503 | 0.433 |
| CS(=O)(=O)c1cccc2cc(F)[nH]c12 + nitric acid (O[N+](=O)[O-]) ⇌ CS(=O)(=O)c1cc([N+](=O)[O-])cc2cc(F)[nH]c12 + water (O) | -1.285 | -1.223 |
| CS(=O)(=O)c1cccc2cc(F)[nH]c12 + chlorine (ClCl) ⇌ O=S(=O)(CCl)c1cccc2cc(F)[nH]c12 + hydrogen chloride (Cl) | -1.016 | -0.983 |
| CS(=O)(=O)c1cccc2cc(F)[nH]c12 + chlorine (ClCl) ⇌ CS(=O)(=O)c1ccc(Cl)c2cc(F)[nH]c12 + hydrogen chloride (Cl) | -1.279 | -1.258 |
| CS(=O)(=O)c1cccc2cc(F)[nH]c12 + chlorine (ClCl) ⇌ CS(=O)(=O)c1cc(Cl)cc2cc(F)[nH]c12 + hydrogen chloride (Cl) | -1.218 | -1.198 |
| CS(=O)(=O)c1cccc2cc(F)[nH]c12 + nitric acid (O[N+](=O)[O-]) ⇌ CS(=O)(=O)c1ccc([N+](=O)[O-])c2cc(F)[nH]c12 + water (O) | -1.249 | -1.184 |
| CS(=O)(=O)c1cccc2cc(N)[nH]c12 + chlorine (ClCl) ⇌ Nc1cc2cccc(S(=O)(=O)CCl)c2[nH]1 + hydrogen chloride (Cl) | -1.025 | -0.992 |
| CS(=O)(=O)c1cccc2cc(N)[nH]c12 + chlorine (ClCl) ⇌ CS(=O)(=O)c1cc(Cl)cc2cc(N)[nH]c12 + hydrogen chloride (Cl) | -1.240 | -1.220 |
| CS(=O)(=O)c1cccc2cc(N)[nH]c12 + chlorine (ClCl) ⇌ CS(=O)(=O)c1c(Cl)ccc2cc(N)[nH]c12 + hydrogen chloride (Cl) | -1.112 | -1.081 |
| CS(=O)(=O)c1cccc2cc(N)[nH]c12 + nitric acid (O[N+](=O)[O-]) ⇌ CS(=O)(=O)c1cc([N+](=O)[O-])cc2cc(N)[nH]c12 + water (O) | -1.338 | -1.274 |
| CS(=O)(=O)c1cccc2cc(N)[nH]c12 + nitric acid (O[N+](=O)[O-]) ⇌ CS(=O)(=O)c1ccc([N+](=O)[O-])c2cc(N)[nH]c12 + water (O) | -1.329 | -1.262 |
| CS(=O)(=O)c1cccc2cc([N+](=O)[O-])[nH]c12 + nitric acid (O[N+](=O)[O-]) ⇌ CS(=O)(=O)c1ccc([N+](=O)[O-])c2cc([N+](=O)[O-])[nH]c12 + water (O) | -1.167 | -1.105 |
| CS(=O)(=O)c1cccc2cc([N+](=O)[O-])[nH]c12 + chlorine (ClCl) ⇌ O=[N+]([O-])c1cc2cccc(S(=O)(=O)CCl)c2[nH]1 + hydrogen chloride (Cl) | -1.010 | -0.972 |
| CS(=O)(=O)c1cccc2cc([N+](=O)[O-])[nH]c12 + 3 hydrogen ([H][H]) ⇌ CS(=O)(=O)c1cccc2cc(N)[nH]c12 + 2 water (O) | -4.868 | -4.737 |
| CS(=O)(=O)c1cccc2cc([N+](=O)[O-])[nH]c12 + nitric acid (O[N+](=O)[O-]) ⇌ CS(=O)(=O)c1cc([N+](=O)[O-])cc2cc([N+](=O)[O-])[nH]c12 + water (O) | -1.224 | -1.163 |
| CS(=O)(=O)c1cccc2cc([N+](=O)[O-])[nH]c12 + chlorine (ClCl) ⇌ CS(=O)(=O)c1cc(Cl)cc2cc([N+](=O)[O-])[nH]c12 + hydrogen chloride (Cl) | -1.193 | -1.174 |
| CS(=O)(=O)c1cccc2cc([N+](=O)[O-])[nH]c12 + chlorine (ClCl) ⇌ CS(=O)(=O)c1c(Cl)ccc2cc([N+](=O)[O-])[nH]c12 + hydrogen chloride (Cl) | -1.087 | -1.053 |
| CSc1cc2cccc(-c3ccccc3)c2[nH]1 + chlorine (ClCl) ⇌ CSc1cc2cccc(-c3ccc(Cl)cc3)c2[nH]1 + hydrogen chloride (Cl) | -1.270 | -1.244 |
| CSc1cc2cccc(-c3ccccc3)c2[nH]1 + chlorine (ClCl) ⇌ CSc1cc2cccc(-c3ccccc3Cl)c2[nH]1 + hydrogen chloride (Cl) | -1.243 | -1.210 |
| CSc1cc2cccc(-c3ccccc3)c2[nH]1 + nitric acid (O[N+](=O)[O-]) ⇌ CSc1cc2ccc([N+](=O)[O-])c(-c3ccccc3)c2[nH]1 + water (O) | -1.199 | -1.135 |
| CSc1cc2cccc(-c3ccccc3)c2[nH]1 + nitric acid (O[N+](=O)[O-]) ⇌ CSc1[nH]c2c(-c3ccccc3)cccc2c1[N+](=O)[O-] + water (O) | -1.296 | -1.204 |
| CSc1cc2cccc(-c3ccccc3)c2[nH]1 + chlorine (ClCl) ⇌ ClCSc1cc2cccc(-c3ccccc3)c2[nH]1 + hydrogen chloride (Cl) | -1.221 | -1.163 |
| CSc1cc2cccc(-c3ccccc3)c2[nH]1 + hydrogen peroxide (OO) ⇌ CS(=O)c1cc2cccc(-c3ccccc3)c2[nH]1 + water (O) | -2.172 | -2.092 |
| CSc1cc2cccc(Br)c2[nH]1 + nitric acid (O[N+](=O)[O-]) ⇌ CSc1cc2ccc([N+](=O)[O-])c(Br)c2[nH]1 + water (O) | -1.097 | -1.030 |
| CSc1cc2cccc(Br)c2[nH]1 + hydrogen peroxide (OO) ⇌ CS(=O)c1cc2cccc(Br)c2[nH]1 + water (O) | -2.161 | -2.093 |
| CSc1cc2cccc(Br)c2[nH]1 + chlorine (ClCl) ⇌ CSc1cc2ccc(Cl)c(Br)c2[nH]1 + hydrogen chloride (Cl) | -1.194 | -1.168 |
| CSc1cc2cccc(Br)c2[nH]1 + hydrogen chloride (Cl) ⇌ CSc1cc2cccc(Cl)c2[nH]1 + hydrogen bromide (Br) | 0.066 | 0.065 |
| CSc1cc2cccc(Br)c2[nH]1 + chlorine (ClCl) ⇌ ClCSc1cc2cccc(Br)c2[nH]1 + hydrogen chloride (Cl) | -1.206 | -1.163 |
| CSc1cc2cccc(Br)c2[nH]1 + chlorine (ClCl) ⇌ CSc1[nH]c2c(Br)cccc2c1Cl + hydrogen chloride (Cl) | -1.212 | -1.202 |
| CSc1cc2cccc(Br)c2[nH]1 + nitric acid (O[N+](=O)[O-]) ⇌ CSc1[nH]c2c(Br)cccc2c1[N+](=O)[O-] + water (O) | -1.271 | -1.194 |